Conformers of CP(C)[C@@H](c1ccc(C(=O)Nc2ccno2)nn1)c1ncon1 (computed, gas phase, atoms numbered as in the SMILES, hydrogens last, machine-learned potential, ±0.4 kJ/mol)

conformer  shape                                                                                         ΔE (kJ/mol)
1          C1-P2-C4-C5 173°; P2-C4-C5-C6 68°; C7-C8-C9-O10 1°; C8-C9-N11-C12 -179°; C9-N11-C12-C13 0°    0.0
2          C1-P2-C4-C5 -44°; P2-C4-C5-C6 86°; C7-C8-C9-O10 -1°; C8-C9-N11-C12 179°; C9-N11-C12-C13 0°    1.1
3          C1-P2-C4-C5 169°; P2-C4-C5-C6 68°; C7-C8-C9-O10 0°; C8-C9-N11-C12 -179°; C9-N11-C12-C13 0°    2.6
4          C1-P2-C4-C5 -96°; P2-C4-C5-C6 74°; C7-C8-C9-O10 -1°; C8-C9-N11-C12 -179°; C9-N11-C12-C13 -2°  7.9
5          C1-P2-C4-C5 172°; P2-C4-C5-C6 -151°; C7-C8-C9-O10 1°; C8-C9-N11-C12 180°; C9-N11-C12-C13 2°   8.5